## Deprotonation enthalpies (computed, isolated molecules, 298.15 K, ±0.5 kcal/mol)

### CNC(=O)CBr

ion formed: atom; deprotonation enthalpy (kcal/mol)
C[N-]C(=O)CBr: N; 354.4
CNC(=O)[CH-]Br: C; 367.3

### SCOCC1CC1

[S-]COCC1CC1: S; 348.4

### C#CCOC(=O)NCN

C#CCOC(=O)[N-]CN: N; 353.5
[C-]#CCOC(=O)NCN: C; 368.2
C#CCOC(=O)NC[NH-]: N; 380.9

### C=CC=C(CF)C(=O)O

C=CC=C(CF)C(=O)[O-]: O; 334.3